## Reaction thermochemistry, calculated (gas phase, 298.15 K, ±3 kJ/mol)

| reaction | type | ΔH (kJ/mol) |
| --- | --- | --- |
| CNc1ccccc1S + ClCl → CNc1c(S)cccc1Cl + Cl | chlorination of the aromatic ring | -111 |
| CNc1ccccc1S + O[N+](=O)[O-] → CNc1cccc([N+](=O)[O-])c1S + O | nitration of the aromatic ring with nitric acid | -111 |
| CNc1ccccc1S + O[N+](=O)[O-] → CNc1cc([N+](=O)[O-])ccc1S + O | nitration of the aromatic ring with nitric acid | -130 |
| CNc1ccccc1S + ClCl → CNc1ccc(Cl)cc1S + Cl | chlorination of the aromatic ring | -121 |
| CNc1ccccc1S + ClCl → Sc1ccccc1NCCl + Cl | chlorination of a saturated carbon | -133 |
| COCCC(C#N)CN + C → CCN + COCCCC#N | exchange of groups with methane | 14 |
| COCCC(C#N)CN + ClCl → COC(Cl)CC(C#N)CN + Cl | chlorination of a saturated carbon | -144 |
| COCCC(C#N)CN + ClCl → COCCC(Cl)(C#N)CN + Cl | chlorination of a saturated carbon | -111 |
| COCCC(C#N)CN + C → CN + COCCC(C)C#N | exchange of groups with methane | 17 |
| COCCC(C#N)CN + O → COCCC(CN)C(N)=O | addition of water to the C≡N bond | -78 |
| CC(=O)c1csc(S)n1 + [H][H] → CC(O)c1csc(S)n1 | hydrogenation of the C=O bond | -53 |
| CC(=O)c1csc(S)n1 + O[N+](=O)[O-] → CC(=O)c1nc(S)sc1[N+](=O)[O-] + O | nitration of the aromatic ring with nitric acid | -63 |
| CC(=O)c1csc(S)n1 + ClCl → O=C(CCl)c1csc(S)n1 + Cl | chlorination of a saturated carbon | -101 |
| CC(=O)c1csc(S)n1 + O → CC(O)(O)c1csc(S)n1 | hydration of the carbonyl group | -12 |
| CC(=O)c1csc(S)n1 + CO → COC(C)(O)c1csc(S)n1 | addition of methanol to the carbonyl group | -30 |
| CC(=O)c1csc(S)n1 + C#N → CC(O)(C#N)c1csc(S)n1 | addition of hydrogen cyanide to the carbonyl group | -33 |
| CC(=O)c1csc(S)n1 + NO → CC(=NO)c1csc(S)n1 + O | oxime formation | -43 |
| CC(=O)c1csc(S)n1 + CN → CN=C(C)c1csc(S)n1 + O | imine formation with methylamine | -3 |
| FC(F)(F)C1CCSC1 + C → CC1CCSC1 + FC(F)F | exchange of groups with methane | 34 |
| FC(F)(F)C1CCSC1 + ClCl → FC(F)(F)C1CSCC1Cl + Cl | chlorination of a saturated carbon | -114 |
| FC(F)(F)C1CCSC1 + ClCl → FC(F)(F)C1CSC(Cl)C1 + Cl | chlorination of a saturated carbon | -124 |
| FC(F)(F)C1CCSC1 + OO → O=S1CCC(C(F)(F)F)C1 + O | oxidation of the sulfur atom with hydrogen peroxide | -217 |
| Cc1csc(Br)n1 + O[N+](=O)[O-] → Cc1nc(Br)sc1[N+](=O)[O-] + O | nitration of the aromatic ring with nitric acid | -100 |
| Cc1csc(Br)n1 + Cl → Cc1csc(Cl)n1 + Br | exchange of bromine for chlorine | 5 |
| Cc1csc(Br)n1 + ClCl → ClCc1csc(Br)n1 + Cl | chlorination of a saturated carbon | -106 |